Conformers (computed, gas phase, atoms numbered as in the SMILES, hydrogens last, ±0.4 kJ/mol)

CC(C)(C)C[C@H](O)[C@@H](O)c1cccs1:

| conformer | shape | relative energy (kJ/mol) |
| --- | --- | --- |
| 1 | C1-C2-C5-C6 -180°; C2-C5-C6-O7 -77°; C5-C6-O7-H27 -168°; C5-C6-C8-O9 174°; C6-C8-O9-H29 180°; hydrogen bond O7-H···O9 2.12 Å | 0.0 |
| 2 | C1-C2-C5-C6 60°; C2-C5-C6-O7 -78°; C5-C6-O7-H27 -169°; C5-C6-C8-O9 174°; C6-C8-O9-H29 177°; hydrogen bond O7-H···O9 2.13 Å | 3.3 |
| 3 | C1-C2-C5-C6 60°; C2-C5-C6-O7 -79°; C5-C6-O7-H27 176°; C5-C6-C8-O9 61°; C6-C8-O9-H29 39°; hydrogen bond O9-H···O7 2.24 Å | 5.3 |
| 4 | C1-C2-C5-C6 -175°; C2-C5-C6-O7 -70°; C5-C6-O7-H27 -36°; C5-C6-C8-O9 173°; C6-C8-O9-H29 -39°; hydrogen bond O9-H···O7 2.08 Å | 8.0 |
| 5 | C1-C2-C5-C6 62°; C2-C5-C6-O7 -75°; C5-C6-O7-H27 -56°; C5-C6-C8-O9 -62°; C6-C8-O9-H29 -175° | 9.0 |

CC(C)(C)CC(=O)/N=C/[Si](C)(C)C:

| conformer | shape | relative energy (kJ/mol) |
| --- | --- | --- |
| 1 | C1-C2-C5-C6 66°; C2-C5-C6-O7 -78°; C5-C6-N8-C9 131°; N8-C9-Si10-C11 -125° | 0.0 |
| 2 | C1-C2-C5-C6 -178°; C2-C5-C6-O7 -81°; C5-C6-N8-C9 129°; N8-C9-Si10-C11 -129° | 0.0 |
| 3 | C1-C2-C5-C6 177°; C2-C5-C6-O7 80°; C5-C6-N8-C9 -133°; N8-C9-Si10-C11 112° | 0.2 |
| 4 | C1-C2-C5-C6 -177°; C2-C5-C6-O7 -11°; C5-C6-N8-C9 -132°; N8-C9-Si10-C11 -111° | 0.3 |